**Electron affinities of radicals, calculated (gas phase, 298.15 K, ±1.9 kJ/mol)**

| radical | anion | electron affinity (kJ/mol) |
| --- | --- | --- |
| C#CCCCCCC[NH] | C#CCCCCCC[NH-] | 92.8 |
| COC(=O)[C](N)CN | COC(=O)[C-](N)CN | 98.1 |
| COC(=O)C(N)C[NH] | COC(=O)C(N)C[NH-] | 127.5 |
| COC(=O)C([NH])CN | COC(=O)C([NH-])CN | 134.4 |
| [NH]CNC(=O)NCO | [NH-]CNC(=O)NCO | 160.4 |
| CC(=C[CH]C(=O)O)CO | CC(=C[CH-]C(=O)O)CO | 190.2 |
| C=C[C](B(O)O)S(C)=O | C=C[C-](B(O)O)S(C)=O | 208.5 |
| [CH2]S(=O)C(C=C)B(O)O | C=CC(B(O)O)S([CH2-])=O | 216.8 |
| N#CC1=CCCC1C[O] | N#CC1=CCCC1C[O-] | 226.4 |
| [O]CCOCCl | [O-]CCOCCl | 233.7 |
| COC([O])CCF | COC([O-])CCF | 252.5 |
| NCNC(=O)NC[O] | NCNC(=O)NC[O-] | 270.1 |
| NCNC(=O)[N]CO | NCNC(=O)[N-]CO | 277.6 |
| NC[N]C(=O)NCO | NC[N-]C(=O)NCO | 278.1 |
| CCc1cnccc1[O] | CCc1cnccc1[O-] | 282.4 |
| [C]#CCCCCCCN | [C-]#CCCCCCCN | 306.1 |
| [O]Cn1cnnc1 | [O-]Cn1cnnc1 | 309.9 |
| [C]#CC1CS1 | [C-]#CC1CS1 | 315.7 |
| C=CC(B([O])O)S(C)=O | C=CC(B([O-])O)S(C)=O | 362.4 |
| CC(=CCC([O])=O)CO | CC(=CCC(=O)[O-])CO | 378.1 |